**Geometry and vibrations, calculated (gas phase, Å, at the energy minimum)**

**CN[C@@H]1NCC[C@H]1NOCOc1snc2c1[C@H](S(C)(=O)=O)CC2, C13H22N4O4S2**

Frequencies (harmonic, cm-1): 22, 25, 37, 51, 53, 68, 86, 97, 123, 130, 146, 165, 192, 207, 211, 218, 230, 249, 266, 277, 295, 317, 344, 379, 385, 417, 428, 445, 451, 482, 514, 544, 553, 563, 596, 620, 641, 651, 677, 697, 714, 763, 800, 809, 827, 840, 856, 866, 878, 917, 934, 952, 961, 967, 971, 979, 995, 1015, 1027, 1042, 1049, 1064, 1076, 1096, 1121, 1135, 1144, 1154, 1166, 1168, 1186, 1191, 1204, 1204, 1221, 1236, 1269, 1270, 1296, 1300, 1314, 1328, 1333, 1336, 1342, 1349, 1351, 1359, 1373, 1411, 1415, 1433, 1458, 1459, 1460, 1472, 1480, 1485, 1488, 1493, 1501, 1502, 1508, 1514, 1516, 1524, 1620, 2950, 2979, 3054, 3058, 3060, 3061, 3063, 3073, 3074, 3091, 3100, 3112, 3114, 3123, 3128, 3135, 3151, 3165, 3179, 3457, 3472, 3511
Zero-point energy: 232.2 kcal/mol
Entropy at 298.15 K (vibrations below 60 cm^-1 counted as 60): 659.6 J/(mol K)
Rotational constants (GHz): 0.375, 0.148, 0.124

45
C13H22N4O4S2
C -1.734 -1.502 4.496
N -0.392 -2.045 4.321
C 0.056 -1.992 2.945
N 1.300 -2.745 2.821
C 1.997 -2.121 1.690
C 1.745 -0.618 1.838
C 0.334 -0.549 2.461
N -0.736 -0.063 1.597
O -0.619 -0.778 0.340
C -1.886 -1.020 -0.145
O -2.505 0.140 -0.718
C -2.089 0.463 -1.954
S -3.265 0.651 -3.206
N -2.182 1.009 -4.408
C -0.980 0.966 -3.884
C -0.849 0.679 -2.502
C 0.582 0.772 -2.087
S 0.921 2.263 -1.142
C 0.472 3.604 -2.200
O 2.337 2.313 -0.916
O 0.026 2.300 -0.016
C 1.346 0.751 -3.438
C 0.352 1.203 -4.533
H -2.477 -1.967 3.836
H -1.731 -0.435 4.285
H -2.044 -1.644 5.529
H -0.394 -3.019 4.598
H -0.678 -2.435 2.256
H 1.833 -2.552 3.665
H 3.049 -2.394 1.697
H 1.553 -2.492 0.766
H 1.813 -0.059 0.907
H 2.471 -0.193 2.531
H 0.317 0.127 3.318
H -0.519 0.893 1.322
H -2.561 -1.315 0.653
H -1.780 -1.779 -0.920
H 0.908 -0.005 -1.397
H 0.593 4.496 -1.590
H -0.565 3.493 -2.504
H 1.145 3.637 -3.052
H 1.646 -0.279 -3.624
H 2.254 1.350 -3.397
H 0.469 2.257 -4.788
H 0.467 0.634 -5.453

**CN[C@@H]1NCC[C@@]2(N(C)[C@H]3COC[C@H](F)[C@H]3NO)C[C@@H]12, C13H25FN4O2**

Frequencies (harmonic, cm-1): 39, 52, 60, 88, 105, 117, 143, 154, 162, 187, 210, 218, 228, 240, 269, 287, 302, 312, 343, 352, 372, 381, 395, 415, 444, 474, 482, 513, 545, 576, 597, 610, 624, 655, 716, 745, 761, 823, 846, 859, 888, 894, 913, 939, 943, 967, 969, 985, 990, 1003, 1023, 1030, 1036, 1054, 1059, 1077, 1087, 1098, 1113, 1123, 1137, 1151, 1154, 1159, 1169, 1181, 1188, 1202, 1204, 1212, 1257, 1267, 1273, 1287, 1300, 1310, 1329, 1334, 1338, 1347, 1370, 1376, 1384, 1394, 1395, 1404, 1409, 1425, 1430, 1445, 1453, 1459, 1466, 1482, 1485, 1494, 1499, 1504, 1508, 1516, 1525, 1526, 1538, 1574, 2945, 2956, 2972, 2993, 3003, 3023, 3034, 3037, 3041, 3043, 3084, 3092, 3092, 3104, 3118, 3125, 3133, 3147, 3153, 3180, 3230, 3490, 3505, 3535, 3613
Zero-point energy: 249.3 kcal/mol
Entropy at 298.15 K (vibrations below 60 cm^-1 counted as 60): 586.8 J/(mol K)
Rotational constants (GHz): 0.692, 0.197, 0.178

45
C13H25FN4O2
C -1.975 3.840 0.659
N -1.403 3.981 -0.675
C -1.227 2.748 -1.413
N -2.474 1.986 -1.542
C -2.258 0.701 -2.195
C -1.558 -0.233 -1.220
C -0.307 0.395 -0.638
N 0.216 -0.167 0.596
C -0.730 0.037 1.699
C 0.582 -1.592 0.494
C 1.351 -1.926 -0.783
O 1.568 -3.326 -0.855
C 2.420 -3.773 0.173
C 1.851 -3.477 1.541
F 0.724 -4.261 1.751
C 1.442 -2.017 1.698
N 2.664 -1.212 1.743
O 2.355 0.065 2.334
C 0.714 0.982 -1.566
C -0.162 1.891 -0.746
H -2.167 4.834 1.058
H -1.253 3.361 1.319
H -2.898 3.256 0.684
H -1.965 4.619 -1.222
H -0.858 3.045 -2.405
H -3.127 2.537 -2.087
H -1.671 0.797 -3.121
H -3.225 0.282 -2.472
H -2.256 -0.443 -0.409
H -1.326 -1.181 -1.711
H -1.569 -0.668 1.666
H -1.126 1.048 1.638
H -0.221 -0.078 2.652
H -0.320 -2.220 0.498
H 2.305 -1.392 -0.802
H 0.782 -1.670 -1.670
H 2.534 -4.847 0.046
H 3.403 -3.292 0.098
H 2.580 -3.750 2.310
H 0.877 -1.928 2.629
H 3.285 -1.609 2.441
H 1.819 0.458 1.625
H 0.526 0.926 -2.630
H 1.750 0.900 -1.276
H 0.332 2.373 0.085

**CN[C@@H]1NCC[C@@H]2[C@H]1CCCC[C@H]2S(N)(=O)=O, C11H23N3O2S**

Frequencies (harmonic, cm-1): 31, 56, 69, 99, 141, 152, 163, 196, 209, 212, 248, 258, 264, 289, 300, 331, 336, 365, 401, 442, 457, 464, 480, 500, 530, 546, 556, 589, 655, 709, 754, 772, 815, 822, 832, 853, 869, 896, 906, 938, 962, 982, 993, 1004, 1015, 1047, 1062, 1089, 1091, 1102, 1124, 1139, 1140, 1153, 1158, 1168, 1177, 1195, 1211, 1230, 1243, 1262, 1269, 1288, 1307, 1326, 1329, 1332, 1350, 1365, 1380, 1383, 1390, 1392, 1395, 1400, 1409, 1412, 1417, 1460, 1479, 1487, 1490, 1492, 1497, 1499, 1505, 1507, 1507, 1525, 1593, 2928, 2964, 3013, 3016, 3020, 3023, 3026, 3035, 3049, 3052, 3057, 3060, 3068, 3076, 3078, 3099, 3102, 3106, 3124, 3524, 3528, 3535, 3646
Zero-point energy: 223.5 kcal/mol
Entropy at 298.15 K (vibrations below 60 cm^-1 counted as 60): 540.1 J/(mol K)
Rotational constants (GHz): 0.575, 0.339, 0.288

40
C11H23N3O2S
C -0.543 -3.352 0.073
N 0.725 -2.679 -0.156
C 0.684 -1.680 -1.212
N 2.064 -1.376 -1.559
C 2.765 -0.632 -0.510
C 2.018 0.604 -0.028
C 0.586 0.247 0.378
C -0.141 -0.452 -0.780
C -0.445 0.451 -1.981
C -1.807 1.129 -1.889
C -1.931 2.154 -0.770
C -1.645 1.631 0.640
C -0.152 1.480 0.942
S 0.102 1.560 2.712
N -0.725 0.240 3.261
O 1.491 1.348 2.983
O -0.571 2.718 3.214
H -1.040 -3.668 -0.854
H -0.372 -4.232 0.688
H -1.229 -2.703 0.617
H 1.428 -3.353 -0.429
H 0.212 -2.087 -2.120
H 2.078 -0.848 -2.422
H 3.749 -0.363 -0.893
H 2.916 -1.308 0.332
H 2.536 1.044 0.823
H 1.998 1.358 -0.821
H 0.654 -0.505 1.169
H -1.098 -0.830 -0.411
H 0.332 1.210 -2.106
H -0.424 -0.155 -2.892
H -2.571 0.358 -1.753
H -2.030 1.622 -2.838
H -1.265 2.998 -0.972
H -2.945 2.556 -0.783
H -2.159 0.684 0.812
H -2.052 2.348 1.352
H 0.354 2.393 0.609
H -1.451 0.524 3.904
H -0.096 -0.437 3.668